Reaction enthalpies from bond strengths, calculated (gas phase, 298.15 K, bond dissociation enthalpies in kJ/mol, from a machine-learned potential, ±2 kJ/mol)

CCC=CC(=O)CC#N + Br -> CCBr + C=CC(=O)CC#N
Broken: C-C in CCC=CC(=O)CC#N 427, Br-H in Br 365
Formed: C-Br in CCBr 296, C-H in C=CC(=O)CC#N 463
ΔH = 792 - 759 = 33 kJ/mol

C#Cc1cccc(C(=O)NCF)c1 + [H][H] -> NCF + C#Cc1cccc(C=O)c1
Broken: N-C in C#Cc1cccc(C(=O)NCF)c1 398, H-H in [H][H] 435
Formed: N-H in NCF 435, C-H in C#Cc1cccc(C=O)c1 381
ΔH = 833 - 816 = 17 kJ/mol

FC(F)(F)CC=CCBr + F -> FCBr + C=CCC(F)(F)F
Broken: C-C in FC(F)(F)CC=CCBr 425, F-H in F 570
Formed: C-F in FCBr 458, C-H in C=CCC(F)(F)F 467
ΔH = 995 - 925 = 70 kJ/mol

NCc1ccc2ccc(F)nc2c1 + ClCl -> Cl + NC(Cl)c1ccc2ccc(F)nc2c1
Broken: H-C in NCc1ccc2ccc(F)nc2c1 327, Cl-Cl in ClCl 242
Formed: H-Cl in Cl 431, C-Cl in NC(Cl)c1ccc2ccc(F)nc2c1 279
ΔH = 569 - 710 = -141 kJ/mol

CCCC(=O)OCOC + OO -> COCOC(=O)CO + CCO
Broken: C-C in CCCC(=O)OCOC 361, O-O in OO 210
Formed: C-O in COCOC(=O)CO 382, C-O in CCO 393
ΔH = 571 - 775 = -204 kJ/mol

COC(O)(CS(C)=O)B(O)O + Cl -> CS(=O)CC(O)(OCCl)B(O)O + [H][H]
Broken: C-H in COC(O)(CS(C)=O)B(O)O 402, Cl-H in Cl 431
Formed: C-Cl in CS(=O)CC(O)(OCCl)B(O)O 334, H-H in [H][H] 435
ΔH = 833 - 769 = 64 kJ/mol